Conformers of C#CC/N=C/C=C\C1CCC1 (computed, gas phase, atoms numbered as in the SMILES, hydrogens last, ±0.4 kJ/mol)

| conformer | shape | ΔE (kJ/mol) |
| --- | --- | --- |
| 1 | C2-C3-N4-C5 117°; N4-C5-C6-C7 180°; C6-C7-C8-C9 -127° | 0.0 |
| 2 | C2-C3-N4-C5 121°; N4-C5-C6-C7 -178°; C6-C7-C8-C9 -128° | 0.1 |
| 3 | C2-C3-N4-C5 119°; N4-C5-C6-C7 -180°; C6-C7-C8-C9 132° | 4.3 |